# Heats of reaction (calculated, gas phase, 298.15 K, from a machine-learned potential, ±3 kJ/mol)

reaction,ΔH (kJ/mol),Gibbs energy of reaction (kJ/mol)
CNC(=O)C(N)S(C)=O + chlorine (ClCl) ⇌ CS(=O)C(N)C(=O)NCCl + hydrogen chloride (Cl),-125.2,-119.5
CNC(=O)C(N)SC + methane (C) ⇌ N-methylacetamide (CNC(C)=O) + CSCN,26.1,11.4
CNC(=O)C(N)[N+](=O)[O-] + methane (C) ⇌ N-methylacetamide (CNC(C)=O) + NC[N+](=O)[O-],14.7,-0.2
COC(N)C(=O)NCF + methane (C) ⇌ COC(C)N + O=CNCF,33.4,25.0
COC(N)C(=O)NCS + chlorine (ClCl) ⇌ COC(N)(Cl)C(=O)NCS + hydrogen chloride (Cl),-142.0,-136.4
COCNC(=O)C(N)F + chlorine (ClCl) ⇌ COCNC(=O)C(N)(F)Cl + hydrogen chloride (Cl),-135.3,-129.9
COCNC(=O)C(N)S + chlorine (ClCl) ⇌ COCNC(=O)C(N)(S)Cl + hydrogen chloride (Cl),-115.5,-111.5
CP(C)CNC(=O)CN + methane (C) ⇌ ethylamine (CCN) + CP(C)CNC=O,45.7,36.1